## Electron affinities of radicals (computed, gas phase, 298.15 K, from a machine-learned potential, ±3 kJ/mol)

| radical | anion | electron affinity (kJ/mol) |
| --- | --- | --- |
| NC1CC[C]1S(=O)(=O)NC1CCCCC1 | NC1CC[C-]1S(=O)(=O)NC1CCCCC1 | 196 |
| NC1CCC1S(=O)(=O)[N]C1CCCCC1 | NC1CCC1S(=O)(=O)[N-]C1CCCCC1 | 298 |